Conformers (computed, isolated molecules, atoms numbered as in the SMILES, hydrogens last, machine-learned potential, ±0.4 kJ/mol)

Clc1ccc(/C=C\C=C/C2CC2)cc1

conformer  shape                                                    ΔE (kJ/mol)
1          C4-C5-C6-C7 39°; C6-C7-C8-C9 -172°; C8-C9-C10-C11 -145°  0.0
2          C4-C5-C6-C7 40°; C6-C7-C8-C9 49°; C8-C9-C10-C11 158°     7.0
3          C4-C5-C6-C7 145°; C6-C7-C8-C9 170°; C8-C9-C10-C11 -30°   13.7

Clc1ccc(/C=C\C=C\C2CC2)cc1

conformer  shape                                                    ΔE (kJ/mol)
1          C4-C5-C6-C7 142°; C6-C7-C8-C9 176°; C8-C9-C10-C11 86°    0.0
2          C4-C5-C6-C7 41°; C6-C7-C8-C9 -175°; C8-C9-C10-C11 89°    0.1
3          C4-C5-C6-C7 -141°; C6-C7-C8-C9 -176°; C8-C9-C10-C11 83°  0.2
4          C4-C5-C6-C7 -142°; C6-C7-C8-C9 -175°; C8-C9-C10-C11 31°  1.2
5          C4-C5-C6-C7 47°; C6-C7-C8-C9 37°; C8-C9-C10-C11 47°      18.8

C=CC/C=C\[C@@H]1C[C@@H]1CO

conformer  shape                                                                                         ΔE (kJ/mol)
1          C1-C2-C3-C4 118°; C2-C3-C4-C5 -110°; C4-C5-C6-C7 176°; C7-C8-C9-O10 -154°; C8-C9-O10-H24 60°  0.0
2          C1-C2-C3-C4 1°; C2-C3-C4-C5 -111°; C4-C5-C6-C7 178°; C7-C8-C9-O10 -154°; C8-C9-O10-H24 58°    0.6
3          C1-C2-C3-C4 -9°; C2-C3-C4-C5 95°; C4-C5-C6-C7 -164°; C7-C8-C9-O10 -144°; C8-C9-O10-H24 58°    2.2
4          C1-C2-C3-C4 118°; C2-C3-C4-C5 116°; C4-C5-C6-C7 -161°; C7-C8-C9-O10 -144°; C8-C9-O10-H24 58°  3.1
5          C1-C2-C3-C4 8°; C2-C3-C4-C5 -123°; C4-C5-C6-C7 148°; C7-C8-C9-O10 -25°; C8-C9-O10-H24 -70°    8.6

C=CC/C=C\[C@@H]1C[C@H]1CO

conformer  shape                                                                                         ΔE (kJ/mol)
1          C1-C2-C3-C4 3°; C2-C3-C4-C5 -80°; C4-C5-C6-C7 -160°; C7-C8-C9-O10 150°; C8-C9-O10-H24 -50°    0.0
2          C1-C2-C3-C4 125°; C2-C3-C4-C5 -76°; C4-C5-C6-C7 -159°; C7-C8-C9-O10 149°; C8-C9-O10-H24 -50°  1.2
3          C1-C2-C3-C4 -7°; C2-C3-C4-C5 76°; C4-C5-C6-C7 128°; C7-C8-C9-O10 151°; C8-C9-O10-H24 -55°     7.9
4          C1-C2-C3-C4 116°; C2-C3-C4-C5 116°; C4-C5-C6-C7 -73°; C7-C8-C9-O10 152°; C8-C9-O10-H24 -52°   14.4
5          C1-C2-C3-C4 116°; C2-C3-C4-C5 118°; C4-C5-C6-C7 147°; C7-C8-C9-O10 -84°; C8-C9-O10-H24 50°    14.7

CC#C[C@@H]1NC(=O)[C@@H]1S(C)(=O)=O

conformer  shape              ΔE (kJ/mol)
1          C6-C8-S9-C10 70°   0.0
2          C6-C8-S9-C10 -35°  3.8
3          C6-C8-S9-C10 -35°  3.8
4          C6-C8-S9-C10 -35°  3.9

CC#C[C@@H]1NC(=O)[C@H]1S(C)(=O)=O

conformer  shape              ΔE (kJ/mol)
1          C6-C8-S9-C10 -64°  0.0
2          C6-C8-S9-C10 -65°  0.0
3          C6-C8-S9-C10 28°   11.2
4          C6-C8-S9-C10 169°  15.2
5          C6-C8-S9-C10 169°  15.2